Acidities, computed (gas phase, 298.15 K, from a machine-learned potential, ±2 kJ/mol)

**NCC(Cc1ccncc1)[N+](=O)[O-]**

ion formed                      atom  deprotonation enthalpy (kJ/mol)
NC[C-](Cc1ccncc1)[N+](=O)[O-]   C     1437
[NH-]CC(Cc1ccncc1)[N+](=O)[O-]  N     1552

**NCC(Cc1ccncc1)c1ccccc1**

ion formed                  atom  deprotonation enthalpy (kJ/mol)
[NH-]CC(Cc1ccncc1)c1ccccc1  N     1596

**NCC(F)COC(F)(F)F**

ion formed            atom  deprotonation enthalpy (kJ/mol)
[NH-]CC(F)COC(F)(F)F  N     1590